Bond strengths (computed, isolated molecules, 298.15 K, ±0.02 eV)

CSc1cnncc1Cn1ccc(N(C)C)c1

| bond | radicals formed | bond dissociation enthalpy (eV) |
| --- | --- | --- |
| C-N | [CH2]c1cnncc1SC + CN(C)C1=C[N]C=C1 | 2.456 |
| C-N | C[N]c1ccn(Cc2cnncc2SC)c1 + methyl radical ([CH3]) | 2.947 |
| C-S | methyl radical ([CH3]) + CN(C)c1ccn(Cc2cnncc2[S])c1 | 3.077 |
| C-H | CSc1cnncc1[CH]n1ccc(N(C)C)c1 + hydrogen atom ([H]) | 3.620 |
| C-S | C[S] + CN(C)c1ccn(Cc2[c]cnnc2)c1 | 3.756 |
| C-H | [CH2]N(C)c1ccn(Cc2cnncc2SC)c1 + hydrogen atom ([H]) | 3.965 |
| C-C | CSc1[c]cnnc1 + [CH2]n1ccc(N(C)C)c1 | 4.097 |
| C-H | [CH2]Sc1cnncc1Cn1ccc(N(C)C)c1 + hydrogen atom ([H]) | 4.146 |
| C-N | CSc1cnncc1Cn1c[c]cc1 + C[N]C | 4.322 |
| C-H | CSc1[c]nncc1Cn1ccc(N(C)C)c1 + hydrogen atom ([H]) | 4.647 |
| C-H | CSc1cnn[c]c1Cn1ccc(N(C)C)c1 + hydrogen atom ([H]) | 4.764 |
| C-H | CSc1cnncc1Cn1[c]c(N(C)C)cc1 + hydrogen atom ([H]) | 4.802 |
| C-H | CSc1cnncc1Cn1c[c]c(N(C)C)c1 + hydrogen atom ([H]) | 5.167 |
| C-H | CSc1cnncc1Cn1[c]cc(N(C)C)c1 + hydrogen atom ([H]) | 5.188 |

N#CCN=CCC(=O)O

| bond | radicals formed | bond dissociation enthalpy (eV) |
| --- | --- | --- |
| C-N | [CH2]C#N + [N]=CCC(=O)O | 2.855 |
| C-C | [CH2]C=NCC#N + O=[C]O | 3.519 |
| C-H | N#C[CH]N=CCC(=O)O + hydrogen atom ([H]) | 3.616 |
| C-C | [CH]=NCC#N + [CH2]C(=O)O | 3.778 |
| C-H | N#CCN=C[CH]C(=O)O + hydrogen atom ([H]) | 3.784 |
| C-H | N#CCN=[C]CC(=O)O + hydrogen atom ([H]) | 4.325 |
| C-C | [C]#N + [CH2]N=CCC(=O)O | 4.578 |
| C-O | N#CCN=CC[C]=O + hydroxyl radical ([OH]) | 4.767 |
| O-H | N#CCN=CCC([O])=O + hydrogen atom ([H]) | 4.826 |

OCc1ccc(F)o1

| bond | radicals formed | bond dissociation enthalpy (eV) |
| --- | --- | --- |
| C-O | hydroxyl radical ([OH]) + [CH2]c1ccc(F)o1 | 3.350 |
| C-H | O[CH]c1ccc(F)o1 + hydrogen atom ([H]) | 3.541 |
| O-H | [O]Cc1ccc(F)o1 + hydrogen atom ([H]) | 4.624 |
| C-C | [CH2]O + Fc1cc[c]o1 | 4.727 |
| C-H | OCc1[c]cc(F)o1 + hydrogen atom ([H]) | 5.207 |
| C-H | OCc1c[c]c(F)o1 + hydrogen atom ([H]) | 5.287 |
| C-F | OCc1cc[c]o1 + fluorine atom ([F]) | 5.662 |

CCC(=O)NCC(C)(C)C

| bond | radicals formed | bond dissociation enthalpy (eV) |
| --- | --- | --- |
| C-C | [CH2]NC(=O)CC + tert-butyl radical (C[C](C)C) | 3.533 |
| C-C | methyl radical ([CH3]) + [CH2]C(=O)NCC(C)(C)C | 3.745 |
| C-C | ethyl radical ([CH2]C) + CC(C)(C)CN[C]=O | 3.773 |
| C-C | CCC(=O)NC[C](C)C + methyl radical ([CH3]) | 3.828 |
| C-H | C[CH]C(=O)NCC(C)(C)C + hydrogen atom ([H]) | 4.054 |
| C-H | CCC(=O)N[CH]C(C)(C)C + hydrogen atom ([H]) | 4.107 |
| C-N | CC[C]=O + CC(C)(C)C[NH] | 4.164 |
| C-N | CCC([NH])=O + [CH2]C(C)(C)C | 4.194 |
| C-H | [CH2]CC(=O)NCC(C)(C)C + hydrogen atom ([H]) | 4.386 |
| C-H | [CH2]C(C)(C)CNC(=O)CC + hydrogen atom ([H]) | 4.457 |
| N-H | CCC(=O)[N]CC(C)(C)C + hydrogen atom ([H]) | 4.619 |

CSC1CNCNC1

| bond | radicals formed | bond dissociation enthalpy (eV) |
| --- | --- | --- |
| C-S | methyl radical ([CH3]) + [S]C1CNCNC1 | 3.158 |
| C-S | C[S] + [CH]1CNCNC1 | 3.204 |
| C-H | CSC1[CH]NCNC1 + hydrogen atom ([H]) | 3.997 |
| C-H | [CH2]SC1CNCNC1 + hydrogen atom ([H]) | 4.051 |
| C-H | CS[C]1CNCNC1 + hydrogen atom ([H]) | 4.052 |
| C-H | CSC1CN[CH]NC1 + hydrogen atom ([H]) | 4.058 |
| N-H | CSC1C[N]CNC1 + hydrogen atom ([H]) | 4.169 |

C#CC(CF)CCCc1ccccc1

| bond | radicals formed | bond dissociation enthalpy (eV) |
| --- | --- | --- |
| C-C | C#CC(C[CH2])CF + benzyl radical ([CH2]c1ccccc1) | 3.366 |
| C-C | C#C[CH]CCCc1ccccc1 + [CH2]F | 3.462 |
| C-C | C#C[CH]CF + [CH2]CCc1ccccc1 | 3.465 |
| C-H | C#C[C](CF)CCCc1ccccc1 + hydrogen atom ([H]) | 3.835 |
| C-H | C#CC(CF)CC[CH]c1ccccc1 + hydrogen atom ([H]) | 3.894 |
| C-C | C#CC([CH2])CF + [CH2]Cc1ccccc1 | 3.963 |
| C-H | C#CC(CF)C[CH]Cc1ccccc1 + hydrogen atom ([H]) | 4.308 |
| C-H | C#CC([CH]CCc1ccccc1)CF + hydrogen atom ([H]) | 4.366 |
| C-H | C#CC([CH]F)CCCc1ccccc1 + hydrogen atom ([H]) | 4.374 |
| C-C | C#CC(CF)CC[CH2] + phenyl radical ([c]1ccccc1) | 4.456 |
| C-H | C#CC(CF)CCCc1c[c]ccc1 + hydrogen atom ([H]) | 4.875 |
| C-H | C#CC(CF)CCCc1[c]cccc1 + hydrogen atom ([H]) | 4.877 |
| C-H | C#CC(CF)CCCc1cc[c]cc1 + hydrogen atom ([H]) | 4.895 |
| C-F | C#CC([CH2])CCCc1ccccc1 + fluorine atom ([F]) | 4.961 |
| C-C | [C]#C + FC[CH]CCCc1ccccc1 | 5.391 |
| C-H | [C]#CC(CF)CCCc1ccccc1 + hydrogen atom ([H]) | 5.781 |

CN(C)c1nc(S(C)(=O)=O)co1

| bond | radicals formed | bond dissociation enthalpy (eV) |
| --- | --- | --- |
| C-S | CN(C)c1nc([S](=O)=O)co1 + methyl radical ([CH3]) | 3.196 |
| C-N | methyl radical ([CH3]) + C[N]c1nc(S(C)(=O)=O)co1 | 3.226 |
| C-S | CN(C)c1n[c]co1 + C[S](=O)=O | 3.779 |
| C-H | [CH2]N(C)c1nc(S(C)(=O)=O)co1 + hydrogen atom ([H]) | 4.027 |
| C-H | [CH2]S(=O)(=O)c1coc(N(C)C)n1 + hydrogen atom ([H]) | 4.541 |
| C-N | C[N]C + CS(=O)(=O)c1co[c]n1 | 4.795 |
| C-H | CN(C)c1nc(S(C)(=O)=O)[c]o1 + hydrogen atom ([H]) | 5.367 |